**Bond lengths and angles, computed (isolated molecules, atoms numbered as in the SMILES, hydrogens last)**

CC(C)(C)[C@]12SC[C@H](S(C)(=O)=O)[C@@H]1[C@H](F)[C@H]2C=O

{"bond": "C1-C2", "length_angstrom": 1.533}
{"bond": "C2-C3", "length_angstrom": 1.532}
{"bond": "C2-C4", "length_angstrom": 1.536}
{"bond": "C2-C5", "length_angstrom": 1.566}
{"bond": "C5-S6", "length_angstrom": 1.841}
{"bond": "S6-C7", "length_angstrom": 1.855}
{"bond": "C7-C8", "length_angstrom": 1.561}
{"bond": "C8-S9", "length_angstrom": 1.785}
{"bond": "S9-C10", "length_angstrom": 1.765}
{"bond": "S9=O11", "length_angstrom": 1.434}
{"bond": "S9=O12", "length_angstrom": 1.435}
{"bond": "C8-C13", "length_angstrom": 1.513}
{"bond": "C13-C14", "length_angstrom": 1.522}
{"bond": "C14-F15", "length_angstrom": 1.378}
{"bond": "C14-C16", "length_angstrom": 1.554}
{"bond": "C16-C17", "length_angstrom": 1.497}
{"bond": "C17=O18", "length_angstrom": 1.208}
{"bond": "C13-C5", "length_angstrom": 1.545}
{"bond": "C16-C5", "length_angstrom": 1.602}

{"angle": "C1-C2-C3", "value_degrees": 107.0}
{"angle": "C1-C2-C4", "value_degrees": 106.5}
{"angle": "C1-C2-C5", "value_degrees": 114.9}
{"angle": "C3-C2-C4", "value_degrees": 108.9}
{"angle": "C3-C2-C5", "value_degrees": 114.0}
{"angle": "C4-C2-C5", "value_degrees": 105.2}
{"angle": "C2-C5-S6", "value_degrees": 110.5}
{"angle": "C2-C5-C13", "value_degrees": 131.1}
{"angle": "C2-C5-C16", "value_degrees": 110.3}
{"angle": "S6-C5-C13", "value_degrees": 96.7}
{"angle": "S6-C5-C16", "value_degrees": 125.2}
{"angle": "C13-C5-C16", "value_degrees": 82.5}
{"angle": "C5-S6-C7", "value_degrees": 89.4}
{"angle": "S6-C7-C8", "value_degrees": 110.3}

CC(C)(C)[C@]12SC[C@H](S(C)(=O)=O)[C@@H]1[C@@H](F)[C@H]2C=O

{"bond": "C1-C2", "length_angstrom": 1.535}
{"bond": "C2-C3", "length_angstrom": 1.531}
{"bond": "C2-C4", "length_angstrom": 1.535}
{"bond": "C2-C5", "length_angstrom": 1.567}
{"bond": "C5-S6", "length_angstrom": 1.834}
{"bond": "S6-C7", "length_angstrom": 1.856}
{"bond": "C7-C8", "length_angstrom": 1.562}
{"bond": "C8-S9", "length_angstrom": 1.805}
{"bond": "S9-C10", "length_angstrom": 1.767}
{"bond": "S9=O11", "length_angstrom": 1.435}
{"bond": "S9=O12", "length_angstrom": 1.436}
{"bond": "C8-C13", "length_angstrom": 1.514}
{"bond": "C13-C14", "length_angstrom": 1.518}
{"bond": "C14-F15", "length_angstrom": 1.380}
{"bond": "C14-C16", "length_angstrom": 1.564}
{"bond": "C16-C17", "length_angstrom": 1.505}
{"bond": "C17=O18", "length_angstrom": 1.207}
{"bond": "C13-C5", "length_angstrom": 1.540}
{"bond": "C16-C5", "length_angstrom": 1.587}

{"angle": "C1-C2-C3", "value_degrees": 107.2}
{"angle": "C1-C2-C4", "value_degrees": 108.3}
{"angle": "C1-C2-C5", "value_degrees": 105.5}
{"angle": "C3-C2-C4", "value_degrees": 107.0}
{"angle": "C3-C2-C5", "value_degrees": 114.2}
{"angle": "C4-C2-C5", "value_degrees": 114.3}
{"angle": "C2-C5-S6", "value_degrees": 110.9}
{"angle": "C2-C5-C13", "value_degrees": 127.4}
{"angle": "C2-C5-C16", "value_degrees": 109.2}
{"angle": "S6-C5-C13", "value_degrees": 97.8}
{"angle": "S6-C5-C16", "value_degrees": 126.4}
{"angle": "C13-C5-C16", "value_degrees": 84.4}
{"angle": "C5-S6-C7", "value_degrees": 90.2}
{"angle": "S6-C7-C8", "value_degrees": 110.7}